# Reaction enthalpies from bond strengths (computed, isolated molecules, 298.15 K, bond dissociation enthalpies in kcal/mol, from a machine-learned potential, ±0.5 kcal/mol)

CP(C)C=CC=CO + hydrogen bromide (Br) → OC=CC=CBr + CPC
Broken: C-P in CP(C)C=CC=CO 86.0, Br-H in hydrogen bromide (Br) 87.2
Formed: C-Br in OC=CC=CBr 81.4, P-H in CPC 80.1
ΔH = 173.2 - 161.5 = 11.7 kcal/mol